Calculated geometry and vibrations (gas phase, Å, at the energy minimum)

COC(=O)CC(=O)SCCF, C6H9FO3S:

Harmonic vibrations (cm^-1): 6, 41, 49, 86, 100, 112, 154, 195, 234, 247, 281, 294, 400, 409, 500, 519, 627, 676, 763, 784, 855, 868, 948, 1031, 1054, 1057, 1066, 1088, 1186, 1188, 1221, 1237, 1265, 1300, 1320, 1356, 1420, 1451, 1465, 1481, 1497, 1508, 1520, 1754, 1812, 3069, 3071, 3077, 3084, 3129, 3137, 3153, 3154, 3185
Zero-point energy: 398 kJ/mol
Entropy at 298.15 K (vibrations below 60 cm^-1 counted as 60): 475.4 J/(mol K)
Rotational constants (GHz): 1.797, 0.423, 0.376

20
COC(=O)CC(=O)SCCF
C -3.493 0.505 0.512
O -2.109 0.877 0.474
C -1.465 0.720 1.636
O -1.983 0.359 2.658
C -0.005 1.064 1.482
C 0.695 0.047 0.601
O 0.305 -1.082 0.449
S 2.178 0.680 -0.136
C 2.738 -0.813 -0.974
C 2.023 -0.984 -2.294
F 2.522 -2.113 -2.926
H -3.863 0.660 -0.495
H -4.031 1.129 1.221
H -3.590 -0.537 0.804
H 0.107 2.061 1.058
H 0.463 1.043 2.465
H 2.549 -1.662 -0.321
H 3.809 -0.700 -1.127
H 2.194 -0.130 -2.947
H 0.955 -1.125 -2.140

COC(=O)CC(=O)SCCl, C5H7ClO3S:

Harmonic vibrations (cm^-1): 16, 42, 48, 68, 105, 153, 193, 225, 263, 288, 332, 410, 486, 512, 630, 670, 704, 774, 848, 852, 899, 953, 1015, 1066, 1175, 1186, 1194, 1222, 1268, 1308, 1356, 1431, 1453, 1481, 1497, 1507, 1766, 1809, 3070, 3078, 3107, 3138, 3155, 3185, 3186
Zero-point energy: 318 kJ/mol
Entropy at 298.15 K (vibrations below 60 cm^-1 counted as 60): 457.7 J/(mol K)
Rotational constants (GHz): 2.235, 0.413, 0.376

17
COC(=O)CC(=O)SCCl
C -0.035 3.349 -0.066
O -0.441 2.051 -0.521
C 0.570 1.243 -0.852
O 1.729 1.560 -0.843
C 0.069 -0.130 -1.221
C 0.039 -1.017 0.008
O 0.117 -0.615 1.136
S -0.139 -2.742 -0.413
C -0.282 -3.404 1.241
Cl -1.950 -3.415 1.857
H -0.954 3.876 0.161
H 0.585 3.252 0.820
H 0.524 3.861 -0.844
H -0.944 -0.081 -1.620
H 0.727 -0.568 -1.969
H 0.072 -4.428 1.218
H 0.313 -2.791 1.910

COC(=O)CSC(=O)CC(F)F, C6H8F2O3S:

Harmonic vibrations (cm^-1): 21, 24, 45, 70, 92, 130, 151, 168, 195, 248, 264, 330, 375, 402, 466, 511, 551, 567, 588, 696, 790, 807, 893, 904, 908, 1024, 1039, 1092, 1131, 1157, 1186, 1197, 1208, 1229, 1239, 1329, 1340, 1405, 1432, 1439, 1460, 1479, 1497, 1508, 1739, 1812, 3068, 3071, 3084, 3125, 3139, 3149, 3152, 3185
Zero-point energy: 377 kJ/mol
Entropy at 298.15 K (vibrations below 60 cm^-1 counted as 60): 486.5 J/(mol K)
Rotational constants (GHz): 1.860, 0.343, 0.325

20
COC(=O)CSC(=O)CC(F)F
C -0.579 3.277 -1.943
O 0.119 2.819 -0.777
C 0.670 1.607 -0.907
O 0.622 0.941 -1.904
C 1.386 1.241 0.377
S 1.773 -0.504 0.491
C 0.118 -1.099 0.586
O -0.846 -0.372 0.615
C 0.005 -2.607 0.596
C -1.022 -3.053 1.605
F -1.210 -4.393 1.497
F -0.558 -2.812 2.859
H -1.402 2.606 -2.171
H -0.946 4.265 -1.691
H 0.096 3.321 -2.793
H 2.335 1.776 0.416
H 0.782 1.545 1.227
H -0.321 -2.917 -0.398
H 0.958 -3.086 0.817
H -1.981 -2.554 1.497

COC(=O)CSC(=O)COC(C)=O, C7H10O5S:

Harmonic vibrations (cm^-1): 22, 31, 47, 52, 66, 86, 94, 147, 165, 183, 201, 258, 308, 322, 373, 395, 475, 498, 558, 575, 609, 621, 685, 699, 805, 848, 905, 910, 999, 1028, 1041, 1073, 1093, 1151, 1186, 1196, 1210, 1228, 1261, 1298, 1340, 1378, 1411, 1434, 1460, 1479, 1480, 1487, 1497, 1508, 1749, 1811, 1818, 3067, 3068, 3082, 3092, 3142, 3148, 3152, 3157, 3183, 3185
Zero-point energy: 454 kJ/mol
Entropy at 298.15 K (vibrations below 60 cm^-1 counted as 60): 520.7 J/(mol K)
Rotational constants (GHz): 1.992, 0.320, 0.308

23
COC(=O)CSC(=O)COC(C)=O
C 2.613 3.677 1.252
O 1.775 3.145 0.219
C 1.760 1.808 0.156
O 2.403 1.087 0.869
C 0.849 1.367 -0.971
S 0.346 -0.347 -0.840
C -0.630 -0.149 0.624
O -0.761 0.903 1.195
C -1.253 -1.426 1.152
O -1.174 -2.496 0.221
C -2.148 -2.502 -0.728
C -1.942 -3.633 -1.684
O -3.030 -1.688 -0.764
H 3.646 3.381 1.091
H 2.506 4.753 1.187
H 2.283 3.314 2.222
H -0.025 2.013 -1.001
H 1.386 1.463 -1.914
H -0.684 -1.737 2.025
H -2.283 -1.212 1.426
H -1.883 -4.572 -1.138
H -0.996 -3.490 -2.203
H -2.758 -3.657 -2.395